Conformers (computed, gas phase, atoms numbered as in the SMILES, hydrogens last, ±0.4 kJ/mol)

**COC(=O)[C@@H]1CN(C#N)CCO1**

{"conformer": "1", "shape": "C1-O2-C3-O4 -1°; O2-C3-C5-C6 -53°", "relative_energy_kj_per_mol": 0.0}
{"conformer": "2", "shape": "C1-O2-C3-O4 1°; O2-C3-C5-C6 143°", "relative_energy_kj_per_mol": 3.0}
{"conformer": "3", "shape": "C1-O2-C3-O4 0°; O2-C3-C5-C6 -66°", "relative_energy_kj_per_mol": 4.5}
{"conformer": "4", "shape": "C1-O2-C3-O4 0°; O2-C3-C5-C6 -73°", "relative_energy_kj_per_mol": 23.2}

**O[C@@H](COC(F)(F)F)c1ccccc1**

{"conformer": "1", "shape": "H15-O1-C2-C3 53°; O1-C2-C3-O4 -60°; C2-C3-O4-C5 174°; C3-O4-C5-F6 -60°; O1-C2-C9-C10 154°", "relative_energy_kj_per_mol": 0.0}
{"conformer": "2", "shape": "H15-O1-C2-C3 56°; O1-C2-C3-O4 -55°; C2-C3-O4-C5 -71°; C3-O4-C5-F6 78°; O1-C2-C9-C10 -26°", "relative_energy_kj_per_mol": 5.6}
{"conformer": "3", "shape": "H15-O1-C2-C3 -170°; O1-C2-C3-O4 -173°; C2-C3-O4-C5 -173°; C3-O4-C5-F6 61°; O1-C2-C9-C10 142°", "relative_energy_kj_per_mol": 5.8}
{"conformer": "4", "shape": "H15-O1-C2-C3 179°; O1-C2-C3-O4 -68°; C2-C3-O4-C5 168°; C3-O4-C5-F6 -62°; O1-C2-C9-C10 143°", "relative_energy_kj_per_mol": 6.5}

**Cl[C@@H]1C[C@@H]2CCOC[C@@H]21**

{"conformer": "1", "shape": "differs in other angles", "relative_energy_kj_per_mol": 0.0}
{"conformer": "2", "shape": "differs in other angles", "relative_energy_kj_per_mol": 10.7}
{"conformer": "3", "shape": "differs in other angles", "relative_energy_kj_per_mol": 13.1}
{"conformer": "4", "shape": "differs in other angles", "relative_energy_kj_per_mol": 15.3}

**Cl[C@@H]1C[C@@H]2CCOC[C@H]21**

{"conformer": "1", "shape": "C3 on C4 equatorial; C2 on C9 equatorial", "relative_energy_kj_per_mol": 0.0}
{"conformer": "2", "shape": "differs in other angles", "relative_energy_kj_per_mol": 13.3}

**Cl[C@@H]1C[C@H]2CCOC[C@@H]21**

{"conformer": "1", "shape": "C3 on C4 equatorial; C2 on C9 equatorial", "relative_energy_kj_per_mol": 0.0}
{"conformer": "2", "shape": "differs in other angles", "relative_energy_kj_per_mol": 13.1}

**CCC(=O)CC(=O)c1ccc(C#N)cc1**

{"conformer": "1", "shape": "C1-C2-C3-O4 -8°; C2-C3-C5-C6 -81°; C3-C5-C6-O7 92°; C5-C6-C8-C9 14°", "relative_energy_kj_per_mol": 0.0}
{"conformer": "2", "shape": "C1-C2-C3-O4 -96°; C2-C3-C5-C6 78°; C3-C5-C6-O7 -93°; C5-C6-C8-C9 170°", "relative_energy_kj_per_mol": 4.6}
{"conformer": "3", "shape": "C1-C2-C3-O4 65°; C2-C3-C5-C6 62°; C3-C5-C6-O7 -98°; C5-C6-C8-C9 -8°", "relative_energy_kj_per_mol": 4.9}